Isomers (calculated, gas phase, 298.15 K, machine-learned potential, ±0.01 eV)

C12H20O

isomer: enthalpy above the lowest of these (eV)
C=C[C@@H](O/C=C/C1CCC1)C(C)C: 0.000
C=C[C@@H](O/C=C\C1CCC1)C(C)C: 0.020

C6H13N3O3S

NS(=O)(=O)[C@@H]1OCN[C@@H]2CCN[C@H]12: 0.000
NS(=O)(=O)[C@@H]1OCN[C@H]2CCN[C@H]21: 0.083
NS(=O)(=O)[C@@H]1OCN[C@H]2CCN[C@@H]21: 0.312
NS(=O)(=O)[C@@H]1OCN[C@@H]2CCN[C@@H]12: 0.328

C7H12BNO2

C#CC/C=C/N(C)CB(O)O: 0.000
C#CC/C=C\N(C)CB(O)O: 0.136

C6H8ClNO

O=C(CC1CC1)/N=C\Cl: 0.000
O=C(CC1CC1)/N=C/Cl: 0.059